# Isomers of C10H11F3OSSi (calculated, isolated molecules, 298.15 K, machine-learned potential, ±0.7 kcal/mol)

isomer                            relative enthalpy (kcal/mol)
O=C(Cc1ccc(C(F)(F)F)cc1)SC[SiH3]  0.0
FC(F)(F)c1ccc(COC(=S)C[SiH3])cc1  12.4